# Conformers of O=CN(CO)CCc1ccccc1, calculated (isolated molecules, atoms numbered as in the SMILES, hydrogens last, ±0.1 kcal/mol)

conformer,shape,energy above the lowest (kcal/mol)
1,O1-C2-N3-C4 -3°; C2-N3-C4-O5 -64°; N3-C4-O5-H17 67°; C2-N3-C6-C7 92°; N3-C6-C7-C8 -65°; hydrogen bond O5-H···O1 2.24 Å,0.00
2,O1-C2-N3-C4 -177°; C2-N3-C4-O5 -122°; N3-C4-O5-H17 50°; C2-N3-C6-C7 66°; N3-C6-C7-C8 54°,0.91
3,O1-C2-N3-C4 -177°; C2-N3-C4-O5 78°; N3-C4-O5-H17 60°; C2-N3-C6-C7 -77°; N3-C6-C7-C8 -61°,0.98
4,O1-C2-N3-C4 3°; C2-N3-C4-O5 68°; N3-C4-O5-H17 -69°; C2-N3-C6-C7 -95°; N3-C6-C7-C8 -178°,1.50